# Bonds broken and formed, computed (gas phase, 298.15 K, bond dissociation enthalpies in kcal/mol, ±0.6 kcal/mol)

NC(=O)CNc1cccc(C(=O)O)c1 + CCl → CNc1cccc(C(=O)O)c1 + NC(=O)CCl: ΔH 2.5 kcal/mol
  broken: N-C in NC(=O)CNc1cccc(C(=O)O)c1 72.5, C-Cl in CCl 83.6
  formed: N-C in CNc1cccc(C(=O)O)c1 73.4, C-Cl in NC(=O)CCl 80.2